Calculated positions (Å), molecules relaxed and distorted. Atoms in the order of the SMILES, hydrogens last

## CP(C)CC[C@@H](Cl)[S@](C)=O

Relaxed:
24
positions
C -2.373 -2.266 -1.100
P -1.486 -1.009 -0.101
C -2.594 0.430 -0.377
C -0.159 -0.599 -1.320
C 0.753 0.542 -0.874
C 1.506 0.239 0.405
Cl 2.682 -1.079 0.180
S 2.413 1.739 0.923
C 2.871 1.152 2.556
O 1.362 2.765 1.131
H -1.767 -3.168 -1.173
H -2.593 -1.902 -2.106
H -3.309 -2.528 -0.607
H -3.546 0.249 0.123
H -2.777 0.600 -1.439
H -2.158 1.328 0.060
H 0.432 -1.504 -1.480
H -0.621 -0.339 -2.277
H 0.172 1.448 -0.690
H 1.476 0.774 -1.659
H 0.837 -0.046 1.216
H 3.515 0.281 2.470
H 1.959 0.926 3.104
H 3.403 1.971 3.035

4.528 eV higher:
24
positions
C -2.338 -2.407 -1.142
P -1.470 -1.083 -0.176
C -2.669 0.335 -0.292
C -0.103 -0.635 -1.313
C 0.821 0.562 -0.795
C 1.484 0.328 0.465
Cl 2.705 -1.124 0.177
S 2.381 1.765 0.946
C 2.816 1.028 2.550
O 1.238 2.878 1.131
H -1.823 -3.136 -1.253
H -2.585 -1.907 -2.054
H -3.444 -2.501 -0.573
H -3.557 0.268 0.131
H -2.798 0.577 -1.506
H -2.112 1.296 0.148
H 0.261 -1.457 -1.486
H -0.662 -0.303 -2.399
H 0.210 1.477 -0.706
H 1.439 0.769 -1.622
H 0.807 -0.049 1.208
H 3.561 0.293 2.582
H 2.018 0.824 3.147
H 3.397 1.986 3.045

## C/N=C(\C)c1ccc(C#N)cc1

0.578 eV higher:
22
positions
C -1.405 -0.368 3.217
N -0.817 0.209 2.020
C -0.553 -0.549 1.028
C -0.896 -2.069 1.059
C 0.071 0.092 -0.165
C 0.109 1.486 -0.266
C 0.691 2.100 -1.359
C 1.258 1.323 -2.374
C 1.859 1.954 -3.513
N 2.341 2.463 -4.435
C 1.234 -0.068 -2.284
C 0.639 -0.674 -1.185
H -2.434 -0.685 3.034
H -0.842 -1.228 3.584
H -1.421 0.389 3.996
H -1.502 -2.346 1.743
H 0.120 -2.587 1.096
H -1.229 -2.309 0.002
H -0.328 2.070 0.530
H 0.712 3.177 -1.440
H 1.677 -0.665 -3.067
H 0.631 -1.752 -1.129

Relaxed:
22
positions
C -1.405 -0.368 3.217
N -0.817 0.209 2.020
C -0.553 -0.549 1.028
C -0.811 -2.032 0.967
C 0.071 0.092 -0.165
C 0.109 1.486 -0.266
C 0.691 2.100 -1.359
C 1.258 1.323 -2.374
C 1.859 1.954 -3.513
N 2.341 2.463 -4.435
C 1.234 -0.068 -2.284
C 0.639 -0.674 -1.185
H -2.434 -0.685 3.034
H -0.842 -1.228 3.584
H -1.421 0.389 3.996
H -1.502 -2.346 1.743
H 0.120 -2.587 1.096
H -1.229 -2.309 0.002
H -0.328 2.070 0.530
H 0.712 3.177 -1.440
H 1.677 -0.665 -3.067
H 0.631 -1.752 -1.129

## COCCC(=S)CF

0.487 eV higher:
17
positions
C -0.559 1.301 -1.787
O 0.593 0.866 -1.124
C 0.554 -0.605 -0.909
C -0.548 -0.980 0.148
C -0.425 -0.139 1.391
S -1.653 0.797 1.867
C 0.816 -0.106 2.060
F 1.517 -1.328 1.985
H -0.364 2.306 -2.078
H -0.708 0.728 -2.736
H -1.446 1.216 -1.261
H 1.527 -0.821 -0.515
H 0.397 -1.132 -1.847
H -0.316 -2.026 0.377
H -1.507 -0.912 -0.331
H 1.532 0.679 1.600
H 0.734 0.123 3.141

Relaxed:
17
positions
C -0.547 1.289 -1.817
O 0.590 0.812 -1.128
C 0.547 -0.577 -0.892
C -0.531 -0.983 0.120
C -0.464 -0.128 1.349
S -1.679 0.814 1.861
C 0.855 -0.095 2.070
F 1.513 -1.313 1.960
H -0.366 2.336 -2.042
H -0.693 0.740 -2.752
H -1.452 1.210 -1.211
H 1.530 -0.848 -0.516
H 0.374 -1.118 -1.828
H -0.347 -2.023 0.400
H -1.529 -0.913 -0.305
H 1.484 0.668 1.608
H 0.716 0.128 3.124

## COC(=O)/C=C\C=C/Cc1ccccc1

4.940 eV higher:
29
positions
C 0.761 -4.885 -3.374
O 0.011 -3.594 -3.379
C -0.005 -3.171 -2.057
O 0.339 -3.542 -1.067
C -0.646 -1.857 -2.183
C -0.911 -0.928 -1.079
C -0.519 -1.118 0.323
C -0.871 -0.394 1.286
C -1.391 1.047 1.191
C -0.473 2.093 1.633
C -0.672 2.891 2.632
C 0.247 3.928 2.846
C 1.298 3.972 2.230
C 1.580 3.207 1.064
C 0.646 2.469 0.671
H 0.689 -5.235 -4.406
H 0.200 -5.526 -2.762
H 1.796 -4.761 -2.969
H -0.762 -1.472 -3.078
H -1.290 0.069 -1.469
H -0.132 -2.096 0.634
H -0.339 -0.576 2.279
H -2.199 1.121 1.764
H -1.842 1.286 0.216
H -1.516 2.794 3.209
H 0.141 4.572 3.707
H 1.981 4.762 2.465
H 2.459 3.392 0.398
H 0.963 1.635 0.085

Relaxed:
29
positions
C 0.776 -4.872 -3.413
O 0.138 -3.593 -3.370
C 0.053 -3.057 -2.136
O 0.477 -3.615 -1.151
C -0.613 -1.744 -2.205
C -0.865 -0.940 -1.154
C -0.541 -1.192 0.236
C -0.801 -0.337 1.242
C -1.438 1.018 1.155
C -0.451 2.104 1.519
C -0.663 2.934 2.616
C 0.261 3.921 2.950
C 1.408 4.089 2.184
C 1.628 3.262 1.086
C 0.708 2.276 0.758
H 0.750 -5.174 -4.453
H 0.241 -5.584 -2.790
H 1.802 -4.795 -3.060
H -0.909 -1.431 -3.196
H -1.362 -0.006 -1.384
H -0.052 -2.128 0.459
H -0.491 -0.630 2.238
H -2.279 1.059 1.849
H -1.841 1.204 0.160
H -1.557 2.809 3.213
H 0.083 4.556 3.806
H 2.126 4.854 2.442
H 2.520 3.384 0.487
H 0.891 1.623 -0.085